**Calculated enthalpies of isomers (isolated molecules, 298.15 K)**

C9H11FO (±0.009 eV)

| isomer | enthalpy above the lowest of these (eV) |
| --- | --- |
| CC#C[C@@H]1CC[C@H](CF)C1=O | 0.021 |
| CC#C[C@@H]1CC[C@@H](CF)C1=O | 0.000 |

C6H9NO3 (±0.009 eV)

| isomer | enthalpy above the lowest of these (eV) |
| --- | --- |
| NC/C=C\C(=O)CC(=O)O | 0.100 |
| NC/C=C/C(=O)CC(=O)O | 0.000 |

C10H14O3 (±0.02 eV)

| isomer | enthalpy above the lowest of these (eV) |
| --- | --- |
| C=C[C@@H](CC(C)=O)O/C=C\[C@@H]1CO1 | 3.150 |
| C=C[C@@H](O/C=C/C(=O)OC)C1CC1 | 2.494 |
| COC/C=C/C=C/C=C/C(=O)OC | 2.078 |
| COC(=O)/C=C/C=C/C=C/CCO | 1.610 |
| COc1ccc(C[C@@H](O)CO)cc1 | 0.875 |
| C=C(C)/C(O)=C/C(=O)CCC(C)=O | 0.675 |
| C=CC[C@@H]1CC[C@@H](OC(C)=O)C1=O | 0.595 |
| CC(C)(C)c1ccc(CC(=O)O)o1 | 0.000 |

C7H10BrN4O7PS (±0.013 eV)

| isomer | enthalpy above the lowest of these (eV) |
| --- | --- |
| C/C(=N/O)[C@@H]([P@](c1nnon1)[C@H](Br)OC(=O)O)S(C)(=O)=O | 0.178 |
| C/C(=N/O)[C@@H]([P@@](c1nnon1)[C@H](Br)OC(=O)O)S(C)(=O)=O | 0.074 |
| C/C(=N/O)[C@@H]([P@](c1nnon1)[C@@H](Br)OC(=O)O)S(C)(=O)=O | 0.016 |
| C/C(=N/O)[C@@H]([P@@](c1nnon1)[C@@H](Br)OC(=O)O)S(C)(=O)=O | 0.000 |

C9H12 (±0.018 eV)

| isomer | enthalpy above the lowest of these (eV) |
| --- | --- |
| C#C/C(=C\CC)C1CC1 | 2.069 |
| C#CC1=CCC[C@@H]1CC | 1.041 |
| CC#CC1=CCC[C@@H]1C | 0.852 |
| CC1=C[C@@H]2C=CC[C@H]1C2 | 0.000 |

C11H17N5O2S (±0.013 eV)

| isomer | enthalpy above the lowest of these (eV) |
| --- | --- |
| O=C(Nc1nnsn1)[C@@H]1C[C@H]2OCCCC[C@@H]2CN1 | 0.161 |
| O=C(Nc1nnsn1)[C@@H]1C[C@@H]2OCCCC[C@@H]2CN1 | 0.117 |
| O=C(Nc1nnsn1)[C@@H]1C[C@@H]2OCCCC[C@H]2CN1 | 0.030 |
| O=C(Nc1nnsn1)[C@@H]1C[C@H]2OCCCC[C@H]2CN1 | 0.000 |